Calculated geometry (isolated molecules, Å, at the energy minimum)

**C=Cc1ccc2cc(C(C)=O)oc2c1, C12H10O2**

24
C=Cc1ccc2cc(C(C)=O)oc2c1 C12H10O2
C -0.798 -4.491 1.095
C -1.013 -3.414 0.333
C -0.298 -2.134 0.412
C 0.883 -1.982 1.175
C 1.545 -0.776 1.268
C 1.026 0.328 0.576
C 1.393 1.702 0.411
C 0.458 2.243 -0.413
C 0.325 3.616 -0.930
C -0.847 3.907 -1.824
O 1.151 4.453 -0.625
O -0.487 1.320 -0.793
C -0.133 0.156 -0.185
C -0.812 -1.047 -0.290
H -0.050 -4.509 1.875
H -1.385 -5.386 0.958
H -1.797 -3.458 -0.414
H 1.286 -2.841 1.691
H 2.448 -0.687 1.855
H 2.226 2.237 0.833
H -0.821 3.259 -2.699
H -1.778 3.695 -1.298
H -0.812 4.948 -2.124
H -1.710 -1.137 -0.886

Rotational constants (GHz): 2.362, 0.338, 0.297

**C=Cc1ccc2cc(C3CC3)oc2c1, C13H12O**

26
C=Cc1ccc2cc(C3CC3)oc2c1 C13H12O
C 3.299 1.403 3.697
C 2.243 1.694 2.930
C 1.701 0.884 1.833
C 2.280 -0.344 1.447
C 1.763 -1.108 0.417
C 0.629 -0.644 -0.259
C -0.193 -1.109 -1.343
C -1.161 -0.175 -1.517
C -2.310 -0.086 -2.420
C -2.822 -1.337 -3.071
C -3.627 -0.686 -1.985
O -1.021 0.866 -0.627
C 0.071 0.573 0.134
C 0.574 1.354 1.159
H 3.878 0.499 3.569
H 3.608 2.076 4.482
H 1.711 2.620 3.120
H 3.155 -0.700 1.972
H 2.229 -2.044 0.143
H -0.077 -2.008 -1.922
H -2.373 0.829 -2.992
H -2.320 -2.262 -2.831
H -3.177 -1.259 -4.086
H -4.527 -0.160 -2.260
H -3.645 -1.168 -1.019
H 0.110 2.292 1.431

Rotational constants (GHz): 2.631, 0.327, 0.298

**C=Cc1ccc2cc(C=C)oc2c1, C12H10O**

23
C=Cc1ccc2cc(C=C)oc2c1 C12H10O
C -4.291 -1.425 -0.393
C -2.988 -1.673 -0.224
C -1.904 -0.686 -0.172
C -2.141 0.699 -0.314
C -1.118 1.626 -0.268
C 0.192 1.172 -0.075
C 1.490 1.772 0.030
C 2.370 0.752 0.222
C 3.804 0.760 0.389
C 4.549 -0.334 0.577
O 1.732 -0.463 0.248
C 0.407 -0.200 0.067
C -0.602 -1.145 0.024
H -4.680 -0.424 -0.510
H -5.004 -2.235 -0.418
H -2.673 -2.705 -0.112
H -3.153 1.045 -0.464
H -1.329 2.681 -0.380
H 1.746 2.816 -0.028
H 4.262 1.739 0.351
H 5.620 -0.258 0.693
H 4.100 -1.315 0.617
H -0.391 -2.199 0.138

Rotational constants (GHz): 2.649, 0.422, 0.364

**C=Cc1ccc2cc(CC)oc2c1, C12H12O**

25
C=Cc1ccc2cc(CC)oc2c1 C12H12O
C 1.249 1.323 4.510
C 1.372 1.428 3.183
C 0.539 0.776 2.166
C -0.571 -0.026 2.502
C -1.347 -0.646 1.541
C -1.016 -0.469 0.193
C -1.534 -0.920 -1.071
C -0.739 -0.379 -2.025
C -0.732 -0.473 -3.506
C 0.539 -1.127 -4.044
O 0.258 0.391 -1.472
C 0.082 0.331 -0.121
C 0.872 0.961 0.823
H 1.925 1.850 5.166
H 0.485 0.717 4.975
H 2.169 2.050 2.791
H -0.825 -0.160 3.544
H -2.191 -1.256 1.830
H -2.381 -1.559 -1.251
H -0.836 0.530 -3.924
H -1.611 -1.041 -3.806
H 0.518 -1.166 -5.132
H 1.418 -0.563 -3.739
H 0.639 -2.142 -3.665
H 1.717 1.570 0.533

Rotational constants (GHz): 2.528, 0.406, 0.359

**C=Cc1ccc2cc(OC)oc2c1, C11H10O2**

23
C=Cc1ccc2cc(OC)oc2c1 C11H10O2
C -0.039 0.477 -4.408
C -0.625 1.143 -3.407
C -0.517 0.852 -1.973
C -1.259 1.636 -1.074
C -1.222 1.435 0.300
C -0.414 0.416 0.797
C -0.094 -0.111 2.101
C 0.781 -1.121 1.861
O 1.430 -1.979 2.637
C 1.142 -1.826 4.021
O 1.057 -1.301 0.547
C 0.319 -0.352 -0.116
C 0.300 -0.172 -1.479
H 0.597 -0.381 -4.240
H -0.189 0.784 -5.432
H -1.255 1.991 -3.654
H -1.881 2.425 -1.476
H -1.807 2.059 0.962
H -0.457 0.214 3.058
H 1.422 -0.828 4.359
H 0.081 -1.994 4.207
H 1.734 -2.572 4.537
H 0.897 -0.796 -2.127

Rotational constants (GHz): 2.515, 0.421, 0.361

**C=Cc1ccc2cc(SC)oc2c1, C11H10OS**

23
C=Cc1ccc2cc(SC)oc2c1 C11H10OS
C -0.858 -0.040 -4.449
C -0.427 -0.626 -3.328
C -0.451 -0.060 -1.974
C -0.835 1.276 -1.724
C -0.870 1.803 -0.447
C -0.514 0.980 0.628
C -0.395 1.134 2.052
C 0.018 -0.068 2.529
S 0.256 -0.613 4.156
C 1.961 -1.205 4.029
O 0.182 -0.989 1.517
C -0.134 -0.336 0.362
C -0.084 -0.881 -0.909
H -1.285 0.952 -4.458
H -0.795 -0.556 -5.395
H -0.023 -1.630 -3.396
H -1.102 1.910 -2.557
H -1.161 2.831 -0.287
H -0.576 2.010 2.648
H 2.202 -1.646 4.993
H 2.636 -0.379 3.826
H 2.038 -1.962 3.256
H 0.219 -1.906 -1.069

Rotational constants (GHz): 2.378, 0.331, 0.298